**Bond strengths (computed, gas phase, 298.15 K, ±0.6 kcal/mol)**

Cc1ccc(CC(=O)CCO)cc1

bond,radicals formed,bond dissociation enthalpy (kcal/mol)
C-H,Cc1[c]cc(CC(=O)CCO)cc1 + [H],112.6
C-H,Cc1c[c]c(CC(=O)CCO)cc1 + [H],112.6
O-H,Cc1ccc(CC(=O)CC[O])cc1 + [H],107.9
C-C,[CH3] + O=C(CCO)Cc1cc[c]cc1,103.6
C-C,Cc1cc[c]cc1 + [CH2]C(=O)CCO,97.5
C-O,[CH2]CC(=O)Cc1ccc(C)cc1 + [OH],96.4
C-H,Cc1ccc(CC(=O)C[CH]O)cc1 + [H],94.8
C-H,Cc1ccc(CC(=O)[CH]CO)cc1 + [H],93.9
C-H,[CH2]c1ccc(CC(=O)CCO)cc1 + [H],89.5
C-C,Cc1ccc(C[C]=O)cc1 + [CH2]CO,87.1
C-C,[CH2]C(=O)Cc1ccc(C)cc1 + [CH2]O,83.6
C-H,Cc1ccc([CH]C(=O)CCO)cc1 + [H],83.2
C-C,[CH2]c1ccc(C)cc1 + O=[C]CCO,72.8

FC(CC1CO1)Oc1ccccc1

bond,radicals formed,bond dissociation enthalpy (kcal/mol)
C-F,[F] + [CH](CC1CO1)Oc1ccccc1,117.9
C-H,FC(CC1CO1)Oc1cc[c]cc1 + [H],113.6
C-H,FC(CC1CO1)Oc1[c]cccc1 + [H],113.6
C-H,FC(CC1CO1)Oc1c[c]ccc1 + [H],112.7
C-H,FC(CC1[CH]O1)Oc1ccccc1 + [H],103.9
C-H,FC(C[C]1CO1)Oc1ccccc1 + [H],103.4
C-H,F[C](CC1CO1)Oc1ccccc1 + [H],100.3
C-O,[O]C(F)CC1CO1 + [c]1ccccc1,99.9
C-H,FC([CH]C1CO1)Oc1ccccc1 + [H],99.7
C-C,[CH2]C(F)Oc1ccccc1 + [CH]1CO1,98.6
C-C,F[CH]Oc1ccccc1 + [CH2]C1CO1,91.9
C-O,F[CH]CC1CO1 + [O]c1ccccc1,75.8

COC(=O)Cc1cccc(P(=O)(O)O)c1

bond,radicals formed,bond dissociation enthalpy (kcal/mol)
O-P,COC(=O)Cc1cccc([P](=O)O)c1 + [OH],120.0
O-H,COC(=O)Cc1cccc(P([O])(=O)O)c1 + [H],114.5
C-H,COC(=O)Cc1[c]c(P(=O)(O)O)ccc1 + [H],113.5
C-H,COC(=O)Cc1cc[c]c(P(=O)(O)O)c1 + [H],113.5
C-H,COC(=O)Cc1[c]ccc(P(=O)(O)O)c1 + [H],113.3
C-H,COC(=O)Cc1c[c]cc(P(=O)(O)O)c1 + [H],113.0
C-P,COC(=O)Cc1c[c]ccc1 + O=[P](O)O,102.9
C-O,C[O] + O=[C]Cc1cccc(P(=O)(O)O)c1,100.1
C-H,[CH2]OC(=O)Cc1cccc(P(=O)(O)O)c1 + [H],99.6
C-C,[CH2]C(=O)OC + O=P(O)(O)c1c[c]ccc1,98.6
C-O,[CH3] + [O]C(=O)Cc1cccc(P(=O)(O)O)c1,87.7
C-H,COC(=O)[CH]c1cccc(P(=O)(O)O)c1 + [H],85.0
C-C,CO[C]=O + [CH2]c1cccc(P(=O)(O)O)c1,81.0

C#CC1CCSCC1

bond,radicals formed,bond dissociation enthalpy (kcal/mol)
C-H,[C]#CC1CCSCC1 + [H],132.9
C-C,[C]#C + [CH]1CCSCC1,124.2
C-H,C#CC1[CH]CSCC1 + [H],99.2
C-H,C#CC1C[CH]SCC1 + [H],93.4
C-H,C#C[C]1CCSCC1 + [H],87.2

C=C(C)C(=O)CCC(=O)c1ccc(OC)cc1

bond,radicals formed,bond dissociation enthalpy (kcal/mol)
C-H,C=C(C)C(=O)CCC(=O)c1c[c]c(OC)cc1 + [H],112.4
C-H,C=C(C)C(=O)CCC(=O)c1[c]cc(OC)cc1 + [H],112.2
C-H,[CH]=C(C)C(=O)CCC(=O)c1ccc(OC)cc1 + [H],111.1
C-O,C=C(C)C(=O)CCC(=O)c1cc[c]cc1 + C[O],102.9
C-C,C=C(C)C(=O)CC[C]=O + COc1cc[c]cc1,101.0
C-C,C=[C]C(=O)CCC(=O)c1ccc(OC)cc1 + [CH3],100.7
C-H,[CH2]Oc1ccc(C(=O)CCC(=O)C(=C)C)cc1 + [H],98.0
C-C,C=[C]C + COc1ccc(C(=O)CC[C]=O)cc1,94.5
C-H,C=C(C)C(=O)C[CH]C(=O)c1ccc(OC)cc1 + [H],92.9
C-H,C=C(C)C(=O)[CH]CC(=O)c1ccc(OC)cc1 + [H],92.6
C-H,[CH2]C(=C)C(=O)CCC(=O)c1ccc(OC)cc1 + [H],89.8
C-C,[CH2]CC(=O)C(=C)C + COc1ccc([C]=O)cc1,85.3
C-C,C=C(C)[C]=O + [CH2]CC(=O)c1ccc(OC)cc1,85.0
C-C,[CH2]C(=O)C(=C)C + [CH2]C(=O)c1ccc(OC)cc1,80.7
C-O,C=C(C)C(=O)CCC(=O)c1ccc([O])cc1 + [CH3],66.0

C=COc1nccc2nc(NO)ccc12

bond,radicals formed,bond dissociation enthalpy (kcal/mol)
C-H,C=COc1nc[c]c2nc(NO)ccc12 + [H],116.5
C-H,C=COc1nccc2nc(NO)[c]cc12 + [H],114.1
C-H,C=COc1nccc2nc(NO)c[c]c12 + [H],114.1
C-H,[CH]=COc1nccc2nc(NO)ccc12 + [H],114.0
C-H,C=[C]Oc1nccc2nc(NO)ccc12 + [H],111.9
C-H,C=COc1n[c]cc2nc(NO)ccc12 + [H],109.4
C-N,C=COc1nccc2n[c]ccc12 + [NH]O,85.6
C-O,[CH]=C + [O]c1nccc2nc(NO)ccc12,84.0
C-O,C=C[O] + ONc1ccc2[c]nccc2n1,81.4
N-H,C=COc1nccc2nc([N]O)ccc12 + [H],76.9
O-H,C=COc1nccc2nc(N[O])ccc12 + [H],73.1
N-O,C=COc1nccc2nc([NH])ccc12 + [OH],56.5